Conformers, calculated (gas phase, atoms numbered as in the SMILES, hydrogens last, from a machine-learned potential, ±0.004 eV):

C1CCC(CC[C@H]2C[C@@H]3CCNC[C@@H]32)CC1

conformer,shape,ΔE (eV)
1,C3-C4-C5-C6 -66°; C4-C5-C6-C7 -177°; C5-C6-C7-C8 -174°,0.000
2,C3-C4-C5-C6 -175°; C4-C5-C6-C7 174°; C5-C6-C7-C8 -176°,0.001
3,C3-C4-C5-C6 -179°; C4-C5-C6-C7 59°; C5-C6-C7-C8 70°,0.013
4,C3-C4-C5-C6 -172°; C4-C5-C6-C7 63°; C5-C6-C7-C8 173°,0.026
5,C3-C4-C5-C6 -173°; C4-C5-C6-C7 177°; C5-C6-C7-C8 -51°,0.070

Clc1snnc1CC[C@H]1CCNC1

conformer,shape,ΔE (eV)
1,N5-C6-C7-C8 -73°; C6-C7-C8-C9 -63°; C7-C8-C9-C10 174°,0.000
2,N5-C6-C7-C8 66°; C6-C7-C8-C9 64°; C7-C8-C9-C10 68°,0.005
3,N5-C6-C7-C8 101°; C6-C7-C8-C9 -57°; C7-C8-C9-C10 -176°,0.014
4,N5-C6-C7-C8 -72°; C6-C7-C8-C9 -64°; C7-C8-C9-C10 78°,0.020
5,N5-C6-C7-C8 -88°; C6-C7-C8-C9 178°; C7-C8-C9-C10 63°,0.031

C[Si](C)(C)/C(=C\S(C)(=O)=O)C1CC1

conformer,shape,ΔE (eV)
1,C1-Si2-C5-C6 -79°; C5-C6-S7-C8 -98°; Si2-C5-C11-C12 -83°,0.000
2,C1-Si2-C5-C6 169°; C5-C6-S7-C8 -98°; Si2-C5-C11-C12 89°,0.025
3,C1-Si2-C5-C6 -168°; C5-C6-S7-C8 -135°; Si2-C5-C11-C12 84°,0.046

Nc1cncnc1S[C@H]1CCCNC1

conformer,shape,ΔE (eV)
1,H15-N1-C2-C3 152°; N6-C7-S8-C9 -10°; C7-S8-C9-C10 164°; S8 on C9 equatorial,0.000
2,H15-N1-C2-C3 -20°; N6-C7-S8-C9 4°; C7-S8-C9-C10 158°; S8 on C9 equatorial,0.009
3,H15-N1-C2-C3 -152°; N6-C7-S8-C9 11°; C7-S8-C9-C10 75°; S8 on C9 equatorial,0.023
4,H15-N1-C2-C3 21°; N6-C7-S8-C9 -4°; C7-S8-C9-C10 81°; S8 on C9 equatorial,0.031

C1CC[C@H]2OC[C@H](NC[C@H]3CCOC3)[C@H]2C1

conformer,shape,ΔE (eV)
1,C6-C7-N8-C9 167°; C7-N8-C9-C10 -174°; N8-C9-C10-C11 -50°; O5 on C4 axial; C7 on C15 equatorial; hydrogen bond N8-H···O13 2.22 Å,0.000
2,C6-C7-N8-C9 77°; C7-N8-C9-C10 -180°; N8-C9-C10-C11 65°; O5 on C4 axial; C7 on C15 equatorial,0.066
3,C6-C7-N8-C9 78°; C7-N8-C9-C10 -178°; N8-C9-C10-C11 180°; O5 on C4 axial; C7 on C15 equatorial,0.068
4,C6-C7-N8-C9 176°; C7-N8-C9-C10 180°; N8-C9-C10-C11 -180°; O5 on C4 axial; C7 on C15 equatorial,0.076
5,C6-C7-N8-C9 175°; C7-N8-C9-C10 -50°; N8-C9-C10-C11 -168°; O5 on C4 axial; C7 on C15 equatorial,0.089

C1CC[C@H]2OC[C@H](NC[C@@H]3CCOC3)[C@H]2C1

conformer,shape,ΔE (eV)
1,C6-C7-N8-C9 177°; C7-N8-C9-C10 -174°; N8-C9-C10-C11 -178°,0.000
2,C6-C7-N8-C9 74°; C7-N8-C9-C10 170°; N8-C9-C10-C11 51°; hydrogen bond N8-H···O13 2.19 Å,0.005
3,C6-C7-N8-C9 74°; C7-N8-C9-C10 -178°; N8-C9-C10-C11 -177°,0.027
4,C6-C7-N8-C9 176°; C7-N8-C9-C10 174°; N8-C9-C10-C11 49°; hydrogen bond N8-H···O13 2.24 Å,0.031
5,C6-C7-N8-C9 63°; C7-N8-C9-C10 175°; N8-C9-C10-C11 -179°,0.070